Computed electron affinities of radicals (isolated molecules, 298.15 K, ±1.9 kJ/mol):

radical,anion,electron affinity (kJ/mol)
CN(C)[CH]C(=O)CC#N,CN(C)[CH-]C(=O)CC#N,156.7
O=CCS[CH]C(=O)O,O=CCS[CH-]C(=O)O,221.9
O=C([CH]Br)OCS,O=C([CH-]Br)OCS,223.5
O=C[CH]SCC(=O)O,O=C[CH-]SCC(=O)O,237.2
O=C(CBr)OC[S],O=C(CBr)OC[S-],263.2
N#Cc1[nH]ncc1[S],N#Cc1[nH]ncc1[S-],270.2
CN(C)CC(=O)[CH]C#N,CN(C)CC(=O)[CH-]C#N,282.6
[CH2]S(=O)(=O)CS(=O)(=O)O,[CH2-]S(=O)(=O)CS(=O)(=O)O,312.7
CS(=O)(=O)[CH]S(=O)(=O)O,CS(=O)(=O)[CH-]S(=O)(=O)O,360.8
[O]C(=O)CSCC=O,O=CCSCC(=O)[O-],380.4
CS(=O)(=O)CS([O])(=O)=O,CS(=O)(=O)CS(=O)(=O)[O-],509.7